Relaxed molecules, calculated positions (Å). Atoms in no particular order

Positions:
H1 -1.340 -2.582 2.217
H2 3.436 0.519 -2.113
H3 -1.570 -1.827 3.817
H4 0.739 -0.861 1.099
O5 1.881 -0.268 -0.983
H6 3.473 -1.232 -1.755
C7 -1.976 0.750 -1.565
C8 0.024 0.851 -0.006
O9 1.034 1.485 -2.094
O10 -0.599 0.814 2.985
O11 -1.624 -0.327 -1.984
H12 -2.886 1.232 -1.961
H13 0.493 1.526 0.715
C14 -0.998 -1.801 2.894
H15 -1.941 1.719 0.315
C16 -1.247 1.526 -0.507
H17 -1.006 2.501 -0.935
H18 2.348 -0.578 -2.980
C19 2.848 -0.392 -2.034
H20 -0.676 -1.212 0.069
C21 -0.204 -0.474 0.716
C22 1.009 0.732 -1.155
S23 -1.282 -0.199 2.140
H24 0.065 -1.900 3.106

SMILES: COC(=O)[C@@H](CC=O)C[S@@](C)=O

---

Positions:
H1 2.950 -2.172 2.175
C2 2.158 -0.879 0.617
H3 0.802 -1.572 -0.984
H4 -1.265 2.845 1.566
H5 2.309 0.039 1.183
C6 0.192 1.457 0.594
C7 0.251 1.300 2.083
C8 2.051 -2.070 1.567
C9 0.968 -0.767 -0.284
C10 -1.010 1.804 1.444
H11 -3.435 -0.365 -2.492
N12 -0.959 0.386 -1.216
C13 0.114 0.267 -0.302
H14 0.856 1.999 2.639
H15 1.198 -1.958 2.237
H16 3.046 -1.009 -0.007
H17 1.912 -2.997 1.011
H18 0.729 2.305 0.185
O19 -0.726 -1.468 -2.530
H20 0.237 0.293 2.471
H21 -2.617 1.095 -3.063
H22 -2.511 -0.414 -3.995
H23 -1.543 1.189 -1.071
H24 -1.848 1.123 1.415
C25 -2.545 0.012 -2.998
C26 -1.314 -0.443 -2.244

SMILES: CC/C=C(/NC(C)=O)C1CC1